# Geometry (calculated, gas phase, Å, at the energy minimum)

## CS[C@@H](C)N(C)c1ccoc1N(C)CN(C)c1nnc[nH]1, C13H22N6OS

43
CS[C@@H](C)N(C)c1ccoc1N(C)CN(C)c1nnc[nH]1
C 0.890 3.697 -0.802
S 2.026 3.105 0.471
C 1.766 1.291 0.372
C 3.103 0.610 0.612
N 0.728 0.762 1.265
C 1.044 0.881 2.685
C -0.558 1.274 0.957
C -1.305 2.319 1.599
C -2.448 2.445 0.882
O -2.479 1.565 -0.154
C -1.311 0.844 -0.090
N -1.063 -0.167 -1.002
C -1.032 0.234 -2.404
C -1.821 -1.394 -0.777
N -1.067 -2.541 -1.226
C -1.828 -3.612 -1.853
C -0.074 -2.980 -0.371
N 0.359 -4.215 -0.290
N 1.371 -4.225 0.661
C 1.484 -3.009 1.109
N 0.593 -2.169 0.498
H 1.100 3.206 -1.751
H -0.149 3.549 -0.520
H 1.083 4.762 -0.912
H 1.427 1.087 -0.643
H 2.974 -0.471 0.660
H 3.779 0.847 -0.206
H 3.568 0.951 1.535
H 1.239 1.917 2.981
H 1.919 0.279 2.919
H 0.203 0.499 3.260
H -1.023 2.899 2.460
H -3.302 3.090 0.976
H -2.020 0.527 -2.772
H -0.350 1.073 -2.525
H -0.665 -0.605 -2.991
H -2.052 -1.440 0.292
H -2.765 -1.387 -1.333
H -2.459 -3.179 -2.625
H -1.136 -4.317 -2.303
H -2.448 -4.159 -1.137
H 2.174 -2.685 1.867
H 0.524 -1.160 0.626

Rotational constants (GHz): 0.425, 0.223, 0.178

## CS[C@@H](C)OC(C)(C)c1nnsc1/C=N/c1nnns1, C10H14N6OS3

34
CS[C@@H](C)OC(C)(C)c1nnsc1/C=N/c1nnns1
C 0.013 1.519 -2.491
S 0.688 -0.112 -2.127
C 1.678 0.266 -0.653
C 2.747 1.308 -0.904
O 0.843 0.704 0.414
C 0.880 -0.085 1.609
C -0.107 0.591 2.551
C 2.271 -0.079 2.229
C 0.416 -1.498 1.309
N 1.096 -2.562 1.823
N 0.586 -3.711 1.519
S -0.777 -3.557 0.570
C -0.689 -1.865 0.564
C -1.646 -1.023 -0.127
N -2.666 -1.565 -0.691
C -3.510 -0.707 -1.374
N -3.166 0.431 -1.937
N -4.222 1.012 -2.546
N -5.333 0.377 -2.480
S -5.154 -1.060 -1.632
H -0.774 1.367 -3.224
H 0.772 2.180 -2.899
H -0.432 1.950 -1.597
H 2.133 -0.697 -0.409
H 3.375 1.016 -1.743
H 3.365 1.423 -0.014
H 2.288 2.270 -1.122
H 0.227 1.607 2.752
H -1.101 0.631 2.108
H -0.165 0.040 3.488
H 3.007 -0.558 1.586
H 2.563 0.955 2.403
H 2.265 -0.617 3.173
H -1.471 0.049 -0.129

Rotational constants (GHz): 0.380, 0.193, 0.152

## CS[C@@H](C)O[C@H]1CCc2nonc21, C8H12N2O2S

25
CS[C@@H](C)O[C@H]1CCc2nonc21
C -0.996 1.912 -1.747
S -1.023 0.380 -2.693
C -0.889 -0.783 -1.331
C -1.062 -2.194 -1.854
O 0.389 -0.627 -0.714
C 0.379 -0.906 0.676
C 1.828 -0.765 1.185
C 2.057 0.732 1.531
C 0.665 1.161 1.862
N 0.063 2.153 2.438
O -1.287 1.830 2.354
N -1.484 0.617 1.715
C -0.287 0.217 1.419
H -1.831 1.950 -1.050
H -0.055 2.007 -1.210
H -1.086 2.727 -2.459
H -1.668 -0.535 -0.604
H -0.316 -2.400 -2.619
H -2.055 -2.325 -2.278
H -0.935 -2.912 -1.044
H -0.045 -1.891 0.879
H 2.524 -1.140 0.440
H 1.933 -1.362 2.092
H 2.761 0.871 2.347
H 2.421 1.284 0.664

Rotational constants (GHz): 1.102, 0.532, 0.451

## CS[C@@H](C)O[C@@H]1O[C@H]1CO, C6H12O3S

22
CS[C@@H](C)O[C@@H]1O[C@H]1CO
C 0.196 2.546 1.005
S 0.040 1.166 2.152
C -1.243 0.192 1.326
C -2.586 0.877 1.239
O -0.903 -0.183 -0.006
C 0.280 -0.865 -0.129
O 1.391 -0.134 -0.620
C 0.765 -1.128 -1.473
C 1.651 -2.291 -1.793
O 2.702 -1.899 -2.655
H 0.419 2.172 0.009
H -0.697 3.166 0.998
H 1.034 3.138 1.361
H -1.313 -0.707 1.948
H -2.514 1.776 0.629
H -3.309 0.208 0.774
H -2.930 1.149 2.233
H 0.511 -1.527 0.699
H 0.206 -0.696 -2.294
H 2.041 -2.718 -0.866
H 1.088 -3.059 -2.320
H 3.172 -1.184 -2.217

Rotational constants (GHz): 2.392, 0.550, 0.495

## CS[C@@H](C)[Si@@](CN(C)C)(C[P@](C)CC(N)=O)c1cncnc1, C14H27N4OPSSi

49
CS[C@@H](C)[Si@@](CN(C)C)(C[P@](C)CC(N)=O)c1cncnc1
C -0.991 2.094 -3.858
S -1.122 2.683 -2.160
C 0.492 2.139 -1.487
C 1.172 3.305 -0.773
Si 0.212 0.586 -0.443
C 1.834 -0.111 0.251
N 2.021 0.071 1.692
C 3.007 -0.878 2.190
C 2.434 1.423 2.007
C -0.987 0.962 0.952
P -2.103 -0.394 1.514
C -2.549 0.265 3.168
C -0.898 -1.690 2.072
C -0.529 -2.730 1.035
N -1.572 -3.306 0.381
O 0.628 -3.065 0.835
C -0.530 -0.707 -1.588
C 0.206 -1.755 -2.143
N -0.318 -2.682 -2.951
C -1.619 -2.555 -3.205
N -2.443 -1.616 -2.739
C -1.887 -0.706 -1.936
H -0.168 2.588 -4.369
H -0.860 1.015 -3.889
H -1.926 2.350 -4.352
H 1.093 1.853 -2.354
H 2.156 3.013 -0.406
H 1.289 4.151 -1.450
H 0.581 3.645 0.079
H 2.702 0.275 -0.316
H 1.800 -1.187 0.074
H 2.663 -1.890 1.987
H 3.991 -0.733 1.717
H 3.123 -0.750 3.266
H 3.377 1.697 1.506
H 2.577 1.521 3.082
H 1.671 2.138 1.698
H -0.402 1.310 1.808
H -1.642 1.778 0.631
H -3.127 1.179 3.041
H -1.662 0.486 3.765
H -3.168 -0.458 3.697
H 0.022 -1.237 2.443
H -1.396 -2.212 2.893
H -1.342 -3.912 -0.388
H -2.461 -2.836 0.363
H 1.261 -1.875 -1.926
H -2.056 -3.297 -3.860
H -2.554 0.056 -1.555

Rotational constants (GHz): 0.246, 0.223, 0.173

## CS[C@@H](C)[Si@](CN(C)C)(C[P@@](C)CC(N)=O)c1cncnc1, C14H27N4OPSSi

49
CS[C@@H](C)[Si@](CN(C)C)(C[P@@](C)CC(N)=O)c1cncnc1
C -2.197 -1.291 3.755
S -1.300 -0.190 2.644
C -1.435 -1.102 1.083
C -2.872 -1.201 0.572
Si -0.255 -0.355 -0.204
C -0.103 -1.428 -1.773
N 0.254 -2.846 -1.739
C -0.830 -3.704 -1.311
C 1.461 -3.108 -0.986
C 1.407 -0.103 0.642
P 1.738 1.593 1.291
C 3.070 1.210 2.496
C 2.831 2.221 -0.080
C 2.079 2.302 -1.383
N 1.513 3.501 -1.667
O 1.977 1.338 -2.127
C -1.007 1.264 -0.807
C -1.505 2.251 0.052
N -2.023 3.408 -0.374
C -2.036 3.584 -1.694
N -1.591 2.737 -2.623
C -1.089 1.586 -2.164
H -3.252 -1.342 3.501
H -1.759 -2.287 3.737
H -2.096 -0.876 4.755
H -1.043 -2.105 1.288
H -2.910 -1.749 -0.372
H -3.516 -1.723 1.279
H -3.287 -0.208 0.405
H 0.654 -0.905 -2.370
H -1.038 -1.339 -2.334
H -0.541 -4.744 -1.464
H -1.715 -3.505 -1.913
H -1.099 -3.584 -0.251
H 1.751 -4.150 -1.122
H 1.347 -2.927 0.096
H 2.267 -2.474 -1.354
H 2.218 -0.400 -0.028
H 1.419 -0.770 1.510
H 2.627 0.701 3.351
H 3.524 2.135 2.850
H 3.841 0.573 2.060
H 3.213 3.197 0.221
H 3.665 1.533 -0.218
H 0.858 3.537 -2.430
H 1.440 4.204 -0.954
H -1.492 2.112 1.126
H -2.449 4.518 -2.053
H -0.715 0.911 -2.922

Rotational constants (GHz): 0.248, 0.188, 0.187